## Reaction enthalpies from bond strengths (calculated, isolated molecules, 298.15 K, bond dissociation enthalpies in kJ/mol, ±2 kJ/mol)

CON1CCC([N+](=O)[O-])CC1 + [H][H] → CON1CCCCC1 + O=[NH+][O-]: ΔH -14 kJ/mol
  broken: C-N in CON1CCC([N+](=O)[O-])CC1 261, H-H in [H][H] 435
  formed: C-H in CON1CCCCC1 416, N-H in O=[NH+][O-] 294

CS(=O)(=O)C1CCN(CN)CC1 + S → CS(=O)(=O)C1CCN(S)CC1 + CN: ΔH 51 kJ/mol
  broken: N-C in CS(=O)(=O)C1CCN(CN)CC1 325, S-H in S 380
  formed: N-S in CS(=O)(=O)C1CCN(S)CC1 266, C-H in CN 388

CS(=O)(=O)C1CCN(CO)CC1 + CCl → CN1CCC(S(C)(=O)=O)CC1 + OCCl: ΔH 8 kJ/mol
  broken: N-C in CS(=O)(=O)C1CCN(CO)CC1 348, C-Cl in CCl 350
  formed: N-C in CN1CCC(S(C)(=O)=O)CC1 342, C-Cl in OCCl 348